Oxidation of the sulfur atom with hydrogen peroxide with OO by substituent (computed, isolated molecules, 298.15 K, from a machine-learned potential, ±0.02 eV):

{"substituent": "2-hydroxyethyl", "molecule": "O=CCSCCCO", "product": "O=CCS(=O)CCCO + O", "reaction_enthalpy_ev": -2.258}
{"substituent": "carbamoyl", "molecule": "NC(=O)CSCC=O", "product": "NC(=O)CS(=O)CC=O + O", "reaction_enthalpy_ev": -2.199}
{"substituent": "mercapto", "molecule": "O=CCSCS", "product": "O=CCS(=O)CS + O", "reaction_enthalpy_ev": -2.196}
{"substituent": "acetamido", "molecule": "CC(=O)NCSCC=O", "product": "CC(=O)NCS(=O)CC=O + O", "reaction_enthalpy_ev": -2.195}
{"substituent": "aminomethyl", "molecule": "NCCSCC=O", "product": "NCCS(=O)CC=O + O", "reaction_enthalpy_ev": -2.178}
{"substituent": "4-aminophenyl", "molecule": "Nc1ccc(CSCC=O)cc1", "product": "Nc1ccc(CS(=O)CC=O)cc1 + O", "reaction_enthalpy_ev": -2.175}
{"substituent": "acetyl", "molecule": "CC(=O)CSCC=O", "product": "CC(=O)CS(=O)CC=O + O", "reaction_enthalpy_ev": -2.175}
{"substituent": "hydroxy", "molecule": "O=CCSCO", "product": "O=CCS(=O)CO + O", "reaction_enthalpy_ev": -2.163}
{"substituent": "phenyl", "molecule": "O=CCSCc1ccccc1", "product": "O=CCS(=O)Cc1ccccc1 + O", "reaction_enthalpy_ev": -2.160}
{"substituent": "hydroxymethyl", "molecule": "O=CCSCCO", "product": "O=CCS(=O)CCO + O", "reaction_enthalpy_ev": -2.158}
{"substituent": "methyl", "molecule": "CCSCC=O", "product": "CCS(=O)CC=O + O", "reaction_enthalpy_ev": -2.155}
{"substituent": "H", "molecule": "CSCC=O", "product": "CS(=O)CC=O + O", "reaction_enthalpy_ev": -2.153}
{"substituent": "ethyl", "molecule": "CCCSCC=O", "product": "CCCS(=O)CC=O + O", "reaction_enthalpy_ev": -2.146}
{"substituent": "benzyl", "molecule": "O=CCSCCc1ccccc1", "product": "O=CCS(=O)CCc1ccccc1 + O", "reaction_enthalpy_ev": -2.145}
{"substituent": "methoxycarbonyl", "molecule": "COC(=O)CSCC=O", "product": "COC(=O)CS(=O)CC=O + O", "reaction_enthalpy_ev": -2.143}
{"substituent": "ethynyl", "molecule": "C#CCSCC=O", "product": "C#CCS(=O)CC=O + O", "reaction_enthalpy_ev": -2.136}
{"substituent": "4-cyanophenyl", "molecule": "N#Cc1ccc(CSCC=O)cc1", "product": "N#Cc1ccc(CS(=O)CC=O)cc1 + O", "reaction_enthalpy_ev": -2.124}
{"substituent": "chloromethyl", "molecule": "O=CCSCCCl", "product": "O=CCS(=O)CCCl + O", "reaction_enthalpy_ev": -2.124}
{"substituent": "amino", "molecule": "NCSCC=O", "product": "NCS(=O)CC=O + O", "reaction_enthalpy_ev": -2.123}
{"substituent": "cyclopropyl", "molecule": "O=CCSCC1CC1", "product": "O=CCS(=O)CC1CC1 + O", "reaction_enthalpy_ev": -2.121}
{"substituent": "carboxy", "molecule": "O=CCSCC(=O)O", "product": "O=CCS(=O)CC(=O)O + O", "reaction_enthalpy_ev": -2.120}
{"substituent": "dimethylamino", "molecule": "CN(C)CSCC=O", "product": "CN(C)CS(=O)CC=O + O", "reaction_enthalpy_ev": -2.116}
{"substituent": "tert-butyl", "molecule": "CC(C)(C)CSCC=O", "product": "CC(C)(C)CS(=O)CC=O + O", "reaction_enthalpy_ev": -2.115}
{"substituent": "isopropyl", "molecule": "CC(C)CSCC=O", "product": "CC(C)CS(=O)CC=O + O", "reaction_enthalpy_ev": -2.114}
{"substituent": "cyano", "molecule": "N#CCSCC=O", "product": "N#CCS(=O)CC=O + O", "reaction_enthalpy_ev": -2.109}
{"substituent": "vinyl", "molecule": "C=CCSCC=O", "product": "C=CCS(=O)CC=O + O", "reaction_enthalpy_ev": -2.100}
{"substituent": "formyl", "molecule": "O=CCSCC=O", "product": "O=CCS(=O)CC=O + O", "reaction_enthalpy_ev": -2.097}
{"substituent": "methylsulfonyl", "molecule": "CS(=O)(=O)CSCC=O", "product": "CS(=O)(=O)CS(=O)CC=O + O", "reaction_enthalpy_ev": -2.091}
{"substituent": "bromo", "molecule": "O=CCSCBr", "product": "O=CCS(=O)CBr + O", "reaction_enthalpy_ev": -2.079}
{"substituent": "chloro", "molecule": "O=CCSCCl", "product": "O=CCS(=O)CCl + O", "reaction_enthalpy_ev": -2.071}
{"substituent": "methoxy", "molecule": "COCSCC=O", "product": "COCS(=O)CC=O + O", "reaction_enthalpy_ev": -2.036}
{"substituent": "acetoxy", "molecule": "CC(=O)OCSCC=O", "product": "CC(=O)OCS(=O)CC=O + O", "reaction_enthalpy_ev": -2.020}
{"substituent": "trifluoromethyl", "molecule": "O=CCSCC(F)(F)F", "product": "O=CCS(=O)CC(F)(F)F + O", "reaction_enthalpy_ev": -2.004}
{"substituent": "nitro", "molecule": "O=CCSC[N+](=O)[O-]", "product": "O=CCS(=O)C[N+](=O)[O-] + O", "reaction_enthalpy_ev": -1.997}
{"substituent": "fluoro", "molecule": "O=CCSCF", "product": "O=CCS(=O)CF + O", "reaction_enthalpy_ev": -1.952}